Bond strengths of O=C(Br)CCO, calculated (isolated molecules, 298.15 K, some bonds left out, ±0.018 eV):

bond: radicals formed; bond dissociation enthalpy (eV)
C-Br: O=[C]CCO + [Br]; 3.018
C-C: [CH2]C(=O)Br + [CH2]O; 3.630
C-H: O=C(Br)[CH]CO + [H]; 4.135
C-O: [CH2]CC(=O)Br + [OH]; 4.136
C-H: O=C(Br)C[CH]O + [H]; 4.155
O-H: [O]CCC(=O)Br + [H]; 4.653